Effects of one substituent (calculated, isolated molecules, 298.15 K, ±0.5 kcal/mol)

Bond dissociation enthalpy:

substituent: molecule | product | bond dissociation enthalpy (kcal/mol)
nitro: NC(CBr)C[N+](=O)[O-] | [NH2] + O=[N+]([O-])C[CH]CBr | 85.1
amino: NCC(N)CBr | NC[CH]CBr + [NH2] | 84.8
methoxycarbonyl: COC(=O)CC(N)CBr | COC(=O)C[CH]CBr + [NH2] | 85.2
aminomethyl: NCCC(N)CBr | NCC[CH]CBr + [NH2] | 83.0
ethynyl: C#CCC(N)CBr | C#CC[CH]CBr + [NH2] | 85.1
dimethylamino: CN(C)CC(N)CBr | CN(C)C[CH]CBr + [NH2] | 84.0
formyl: NC(CBr)CC=O | [NH2] + O=CC[CH]CBr | 84.6
tert-butyl: CC(C)(C)CC(N)CBr | CC(C)(C)C[CH]CBr + [NH2] | 81.3
carboxy: NC(CBr)CC(=O)O | [NH2] + O=C(O)C[CH]CBr | 85.1
methylthio: CSCC(N)CBr | CSC[CH]CBr + [NH2] | 84.0
H: CC(N)CBr | C[CH]CBr + [NH2] | 83.7
acetamido: CC(=O)NCC(N)CBr | CC(=O)NC[CH]CBr + [NH2] | 84.4
isopropyl: CC(C)CC(N)CBr | CC(C)C[CH]CBr + [NH2] | 82.8
ethyl: CCCC(N)CBr | CCC[CH]CBr + [NH2] | 83.6
phenyl: NC(CBr)Cc1ccccc1 | [NH2] + BrC[CH]Cc1ccccc1 | 84.0
methylsulfonyl: CS(=O)(=O)CC(N)CBr | CS(=O)(=O)C[CH]CBr + [NH2] | 83.7
methyl: CCC(N)CBr | CC[CH]CBr + [NH2] | 83.8
mercapto: NC(CS)CBr | [NH2] + SC[CH]CBr | 83.8
cyclopropyl: NC(CBr)CC1CC1 | [NH2] + BrC[CH]CC1CC1 | 83.4
benzyl: NC(CBr)CCc1ccccc1 | [NH2] + BrC[CH]CCc1ccccc1 | 83.8
hydroxy: NC(CO)CBr | [NH2] + OC[CH]CBr | 85.4
fluoro: NC(CF)CBr | [NH2] + FC[CH]CBr | 85.0
carbamoyl: NC(=O)CC(N)CBr | NC(=O)C[CH]CBr + [NH2] | 85.9
hydroxymethyl: NC(CBr)CCO | [NH2] + OCC[CH]CBr | 84.4
acetoxy: CC(=O)OCC(N)CBr | CC(=O)OC[CH]CBr + [NH2] | 85.0
chloro: NC(CCl)CBr | [NH2] + ClC[CH]CBr | 85.0
vinyl: C=CCC(N)CBr | C=CC[CH]CBr + [NH2] | 84.5
bromo: NC(CBr)CBr | [NH2] + BrC[CH]CBr | 83.5
trifluoromethyl: NC(CBr)CC(F)(F)F | [NH2] + FC(F)(F)C[CH]CBr | 83.9
cyano: N#CCC(N)CBr | N#CC[CH]CBr + [NH2] | 85.7
acetyl: CC(=O)CC(N)CBr | CC(=O)C[CH]CBr + [NH2] | 85.3
methoxy: COCC(N)CBr | COC[CH]CBr + [NH2] | 84.9

hydroxymethyl: C=Cc1cccc(CO)c1 | C=Cc1[c]ccc(CO)c1 + [H] | 112.3
H: C=Cc1ccccc1 | C=Cc1[c]cccc1 + [H] | 112.1
cyano: C=Cc1cccc(C#N)c1 | C=Cc1[c]ccc(C#N)c1 + [H] | 112.6
methoxy: C=Cc1cccc(OC)c1 | C=Cc1[c]ccc(OC)c1 + [H] | 113.3
dimethylamino: C=Cc1cccc(N(C)C)c1 | C=Cc1[c]ccc(N(C)C)c1 + [H] | 113.2
tert-butyl: C=Cc1cccc(C(C)(C)C)c1 | C=Cc1[c]ccc(C(C)(C)C)c1 + [H] | 112.4
carboxy: C=Cc1cccc(C(=O)O)c1 | C=Cc1[c]ccc(C(=O)O)c1 + [H] | 112.3
vinyl: C=Cc1cccc(C=C)c1 | C=Cc1[c]ccc(C=C)c1 + [H] | 112.5
aminomethyl: C=Cc1cccc(CN)c1 | C=Cc1[c]ccc(CN)c1 + [H] | 112.3
fluoro: C=Cc1cccc(F)c1 | C=Cc1[c]ccc(F)c1 + [H] | 113.1
phenyl: C=Cc1cccc(-c2ccccc2)c1 | C=Cc1[c]ccc(-c2ccccc2)c1 + [H] | 112.5
amino: C=Cc1cccc(N)c1 | C=Cc1[c]ccc(N)c1 + [H] | 113.2
benzyl: C=Cc1cccc(Cc2ccccc2)c1 | C=Cc1[c]ccc(Cc2ccccc2)c1 + [H] | 112.4
acetamido: C=Cc1cccc(NC(C)=O)c1 | C=Cc1[c]ccc(NC(C)=O)c1 + [H] | 113.1
isopropyl: C=Cc1cccc(C(C)C)c1 | C=Cc1[c]ccc(C(C)C)c1 + [H] | 112.4
nitro: C=Cc1cccc([N+](=O)[O-])c1 | C=Cc1[c]ccc([N+](=O)[O-])c1 + [H] | 112.8
trifluoromethyl: C=Cc1cccc(C(F)(F)F)c1 | C=Cc1[c]ccc(C(F)(F)F)c1 + [H] | 112.6
methylthio: C=Cc1cccc(SC)c1 | C=Cc1[c]ccc(SC)c1 + [H] | 112.9
methyl: C=Cc1cccc(C)c1 | C=Cc1[c]ccc(C)c1 + [H] | 112.4
acetyl: C=Cc1cccc(C(C)=O)c1 | C=Cc1[c]ccc(C(C)=O)c1 + [H] | 112.3
acetoxy: C=Cc1cccc(OC(C)=O)c1 | C=Cc1[c]ccc(OC(C)=O)c1 + [H] | 113.6
carbamoyl: C=Cc1cccc(C(N)=O)c1 | C=Cc1[c]ccc(C(N)=O)c1 + [H] | 112.4
bromo: C=Cc1cccc(Br)c1 | C=Cc1[c]ccc(Br)c1 + [H] | 112.8
mercapto: C=Cc1cccc(S)c1 | C=Cc1[c]ccc(S)c1 + [H] | 112.9
methylsulfonyl: C=Cc1cccc(S(C)(=O)=O)c1 | C=Cc1[c]ccc(S(C)(=O)=O)c1 + [H] | 112.6
chloro: C=Cc1cccc(Cl)c1 | C=Cc1[c]ccc(Cl)c1 + [H] | 112.9
hydroxy: C=Cc1cccc(O)c1 | C=Cc1[c]ccc(O)c1 + [H] | 114.0
formyl: C=Cc1cccc(C=O)c1 | C=Cc1[c]ccc(C=O)c1 + [H] | 112.3
ethynyl: C#Cc1cccc(C=C)c1 | C#Cc1cc[c]c(C=C)c1 + [H] | 112.4
ethyl: C=Cc1cccc(CC)c1 | C=Cc1[c]ccc(CC)c1 + [H] | 112.4
methoxycarbonyl: C=Cc1cccc(C(=O)OC)c1 | C=Cc1[c]ccc(C(=O)OC)c1 + [H] | 112.3
cyclopropyl: C=Cc1cccc(C2CC2)c1 | C=Cc1[c]ccc(C2CC2)c1 + [H] | 112.6

Deprotonation enthalpy:

substituent: molecule | product | deprotonation enthalpy (kcal/mol)
tert-butyl: CC(C)(C)CC(=O)OC(=O)CN | CC(C)(C)CC(=O)OC(=O)[CH-]N | 356.0
dimethylphosphino: CP(C)CC(=O)OC(=O)CN | CP(C)CC(=O)OC(=O)[CH-]N | 353.0
methoxy: COCC(=O)OC(=O)CN | COCC(=O)OC(=O)[CH-]N | 351.1
ethyl: CCCC(=O)OC(=O)CN | CCCC(=O)OC(=O)[CH-]N | 356.9
H: CC(=O)OC(=O)CN | CC(=O)OC(=O)[CH-]N | 352.6
methoxycarbonyl: COC(=O)CC(=O)OC(=O)CN | COC(=O)CC(=O)OC(=O)[CH-]N | 349.1